**Bonds broken and formed (calculated, gas phase, 298.15 K, bond dissociation enthalpies in kJ/mol, machine-learned potential, ±2 kJ/mol)**

CC(=O)NC1CCC=CC1Br + F (hydrogen fluoride) -> FC1CCC=CC1Br + CC(N)=O (acetamide); broken C-N in CC(=O)NC1CCC=CC1Br 392, F-H in F (hydrogen fluoride) 570; formed C-F in FC1CCC=CC1Br 461, N-H in CC(N)=O (acetamide) 467; ΔH 962 - 928 = 34 kJ/mol